Enthalpies of homolysis of NCCC(=O)NCC(N)=O, computed (gas phase, 298.15 K, from a machine-learned potential, ±2 kJ/mol):

bond	radicals formed	enthalpy of homolysis (kJ/mol)
C-N	[NH2] + [CH2]CC(=O)NCC(N)=O	370.8
C-C	[CH2]N + [CH2]C(=O)NCC(N)=O	343.3
C-C	[CH2]CN + NC(=O)CN[C]=O	387.3
C-N	NCC[C]=O + [NH]CC(N)=O	412.1
C-N	[NH]C(=O)CCN + [CH2]C(N)=O	402.4
C-C	[CH2]NC(=O)CCN + N[C]=O	345.6
C-N	NCCC(=O)NC[C]=O + [NH2]	423.8
N-H	[NH]CCC(=O)NCC(N)=O + [H]	422.6
C-H	N[CH]CC(=O)NCC(N)=O + [H]	387.6
C-H	NC[CH]C(=O)NCC(N)=O + [H]	402.2
N-H	NCCC(=O)[N]CC(N)=O + [H]	460.9
C-H	NCCC(=O)N[CH]C(N)=O + [H]	359.1
N-H	[NH]C(=O)CNC(=O)CCN + [H]	477.3